Distorted molecules: computed positions (Å) and forces (eV/Å, ±0.009); atoms in the order of the SMILES, hydrogens last

# O=C=NCCc1ccccc1

Energy above the relaxed shape: 0.151 eV

atom x y z Fx Fy Fz
O1 0.132 3.189 0.393 0.022 -0.031 -0.038
C2 0.534 2.524 -0.483 -0.027 0.035 0.046
N3 0.931 1.974 -1.479 0.010 -0.012 -0.009
C4 1.448 0.660 -1.787 0.002 0.010 0.016
C5 0.368 -0.418 -1.706 0.009 -0.002 0.009
C6 -0.175 -0.572 -0.314 -0.088 0.032 0.093
C7 -1.357 0.060 0.069 0.013 0.003 -0.051
C8 -1.822 -0.032 1.377 0.003 0.003 0.023
C9 -1.109 -0.763 2.319 0.014 -0.026 0.025
C10 0.069 -1.403 1.947 -0.099 0.060 0.008
C11 0.531 -1.306 0.641 -3.080 1.705 0.925
H12 1.853 0.701 -2.795 0.004 0.001 -0.012
H13 2.265 0.421 -1.104 -0.001 0.002 -0.005
H14 0.812 -1.356 -2.043 0.001 -0.005 -0.008
H15 -0.434 -0.162 -2.399 -0.010 -0.002 -0.008
H16 -1.914 0.632 -0.661 -0.011 0.005 -0.002
H17 -2.736 0.471 1.659 0.004 -0.006 -0.006
H18 -1.468 -0.835 3.336 -0.003 0.007 -0.013
H19 0.626 -1.978 2.673 0.008 -0.005 0.005
H20 1.374 -1.768 0.378 3.229 -1.773 -1.000

# CC(=O)[C@@H]1CC[C@H]1C(N)=O

Energy above the relaxed shape: 0.618 eV

atom x y z Fx Fy Fz
C1 0.945 -2.620 -0.513 1.565 1.937 0.619
C2 0.677 -1.388 0.307 -1.336 -0.400 0.201
O3 0.966 -1.290 1.478 0.674 -0.178 0.437
C4 -0.142 -0.311 -0.309 0.020 1.244 -1.407
C5 0.345 0.314 -1.675 -0.148 0.290 0.387
C6 -0.077 1.717 -1.140 -1.811 -2.260 0.591
C7 -0.025 1.119 0.292 -2.013 -0.232 -1.446
C8 -1.137 1.482 1.235 3.360 -2.422 2.512
N9 -0.970 0.868 2.477 -3.226 3.298 -0.917
O10 -1.986 2.256 1.038 -3.166 2.616 -1.208
H11 1.600 -2.330 -1.318 0.455 -0.099 -0.294
H12 0.084 -2.954 -0.956 -2.279 -0.793 -1.001
H13 1.366 -3.358 0.103 0.673 -0.955 0.625
H14 -1.218 -0.570 -0.413 0.670 -0.203 0.199
H15 1.431 0.259 -1.750 0.030 -0.122 -0.056
H16 -0.113 -0.027 -2.599 0.022 -0.107 -0.002
H17 -1.130 1.929 -1.402 0.536 -0.003 0.123
H18 0.521 2.534 -1.353 1.176 1.503 -0.399
H19 0.896 1.278 0.745 1.702 0.115 0.886
H20 -1.706 0.998 3.162 0.352 -0.106 -0.338
H21 -0.350 0.177 2.570 2.744 -3.123 0.486

# CS(=O)(=O)/C=C/OCC(=O)O

Energy above the relaxed shape: 7.449 eV

atom x y z Fx Fy Fz
C1 -0.745 0.148 2.836 -15.645 1.977 0.381
S2 -0.992 1.354 1.573 2.337 7.925 5.114
O3 -2.347 1.758 1.255 0.634 -1.495 0.238
O4 -0.066 2.546 2.043 -2.908 -3.930 -1.383
C5 -0.195 0.702 0.365 0.780 -3.716 -9.575
C6 -1.005 0.374 -0.809 1.334 1.963 2.541
O7 -0.579 -0.040 -2.022 -1.112 0.146 0.596
C8 0.802 -0.459 -2.251 -3.218 8.507 -3.314
C9 1.046 -1.540 -1.488 21.457 16.370 -21.261
O10 0.584 -2.131 -0.856 -18.460 -22.042 23.993
O11 2.488 -1.702 -1.821 0.199 -1.901 1.898
H12 0.116 -0.078 2.766 11.358 -2.876 0.064
H13 -1.456 -0.704 2.429 1.552 1.180 1.053
H14 -1.294 0.568 3.761 1.698 -0.778 -1.169
H15 0.887 0.586 0.034 -1.181 0.509 1.996
H16 -2.063 0.752 -0.749 0.997 -1.028 -0.550
H17 0.847 -0.469 -3.372 0.336 -0.705 1.292
H18 1.398 0.451 -1.921 -0.151 -1.375 -0.450
H19 2.740 -2.425 -1.166 -0.005 1.269 -1.463

# COC(=O)C(=S)CCCl

Energy above the relaxed shape: 0.236 eV

atom x y z Fx Fy Fz
C1 0.776 -2.371 -1.516 0.555 0.340 -0.066
O2 0.608 -1.744 -0.229 -0.227 -0.670 -0.074
C3 0.648 -0.420 -0.215 0.725 -0.805 -2.260
O4 0.862 0.249 -1.210 -0.268 -0.009 0.529
C5 0.482 0.137 1.104 -0.426 2.019 2.615
S6 0.939 -0.618 2.478 -0.121 0.087 -0.572
C7 -0.070 1.583 1.150 0.314 -0.575 -2.098
C8 -1.408 1.703 0.390 1.596 -0.136 -0.346
Cl9 -2.623 0.689 1.080 -0.979 -0.710 0.543
H10 1.750 -2.087 -1.934 -0.204 -0.174 0.191
H11 0.025 -2.003 -2.209 -0.177 -0.167 0.069
H12 0.724 -3.454 -1.358 -0.115 0.499 0.047
H13 0.625 2.252 0.579 -0.316 -0.572 0.557
H14 -0.188 1.944 2.145 0.095 -0.032 0.758
H15 -1.714 2.720 0.456 -0.427 0.686 -0.100
H16 -1.279 1.405 -0.653 -0.021 0.219 0.205

# O=C(/C=C/CCl)OCc1ccc(F)cc1

Energy above the relaxed shape: 0.435 eV

atom x y z Fx Fy Fz
O1 -1.442 -1.174 0.389 -0.196 -0.962 0.697
C2 -1.491 -0.166 -0.258 0.211 -0.564 -0.840
C3 -1.914 -0.095 -1.662 -0.850 -1.567 -1.044
C4 -2.365 -1.229 -2.262 0.467 1.708 -0.255
C5 -2.849 -1.344 -3.681 0.207 -0.540 0.116
Cl6 -2.838 0.177 -4.594 -0.002 -0.002 0.016
O7 -1.095 1.000 0.172 0.358 1.687 0.771
C8 -0.610 1.075 1.548 0.000 -0.221 -0.347
C9 0.855 0.710 1.600 -1.170 2.794 -0.419
C10 1.774 1.734 1.373 2.396 -0.127 -0.288
C11 3.163 1.447 1.388 -1.860 -1.749 0.597
C12 3.521 0.098 1.682 2.499 3.705 -0.981
F13 4.849 -0.176 1.718 -0.371 -0.056 0.062
C14 2.638 -0.846 1.897 -1.832 -2.137 0.706
C15 1.292 -0.527 1.856 -1.000 -2.533 0.559
H16 -1.866 0.826 -2.213 0.004 0.250 0.101
H17 -2.359 -2.145 -1.716 -0.066 -0.494 0.421
H18 -2.224 -2.067 -4.243 -0.341 0.430 0.339
H19 -3.878 -1.723 -3.685 0.248 0.130 -0.045
H20 -1.195 0.376 2.156 0.006 0.382 -0.079
H21 -0.784 2.135 1.799 0.114 -0.684 0.121
H22 1.495 2.746 1.137 -0.357 0.111 0.070
H23 3.924 2.165 1.244 0.513 0.657 -0.196
H24 2.919 -1.835 2.167 0.368 -0.581 -0.001
H25 0.527 -1.305 2.027 0.655 0.362 -0.083

# O=C(O)C/C=C\c1cccc([C@@H]2CO2)c1

Energy above the relaxed shape: 1.712 eV

atom x y z Fx Fy Fz
O1 -3.101 -0.435 0.641 0.617 3.058 2.618
C2 -2.945 0.585 1.385 -0.582 -3.100 -3.253
O3 -3.740 0.839 2.414 -1.249 -2.030 0.558
C4 -1.948 1.686 1.137 -0.993 -0.834 -0.415
C5 -0.882 1.593 2.134 0.330 1.884 4.302
C6 0.397 1.198 2.013 -1.598 -0.708 -1.869
C7 0.926 0.615 0.745 2.031 1.740 1.174
C8 2.294 0.985 0.455 0.134 0.548 1.070
C9 2.908 0.499 -0.679 -2.280 -1.532 -1.182
C10 2.123 -0.410 -1.588 3.712 3.644 3.795
C11 0.893 -0.742 -1.162 0.096 -1.237 -4.096
C12 0.177 -1.623 -2.086 -1.176 -2.337 -0.635
C13 0.720 -2.924 -2.552 0.889 -1.955 -0.096
O14 0.589 -1.865 -3.462 0.498 1.183 0.543
C15 0.239 -0.191 -0.135 0.689 0.928 2.684
H16 -4.316 0.003 2.500 1.086 1.814 -0.162
H17 -1.544 1.546 0.151 -0.047 0.082 -0.462
H18 -2.590 2.567 1.184 0.631 0.410 0.165
H19 -1.160 2.006 3.231 0.495 -0.955 -2.625
H20 1.028 1.286 2.864 0.560 -0.032 0.370
H21 2.887 1.695 1.179 -1.363 -1.525 -1.439
H22 3.911 0.791 -0.868 0.655 0.035 -0.486
H23 2.611 -0.704 -2.460 0.226 -0.821 -1.292
H24 -0.889 -1.636 -1.990 -0.530 0.259 0.005
H25 0.109 -3.829 -2.875 0.504 1.279 0.958
H26 1.782 -3.221 -2.239 -1.450 0.670 -0.498
H27 -0.693 -0.550 0.135 -1.884 -0.468 0.266